Isomers (computed, isolated molecules, 298.15 K)

C8H16N4O3Si (±3 kJ/mol)

| isomer | ΔH relative to the lowest isomer listed (kJ/mol) |
| --- | --- |
| COc1nc(O)n([Si](C)(C)CNC(C)=O)n1 | 0 |
| C[Si](C)(CN[C@H](CO)[N+](=O)[O-])n1cccn1 | 340 |

C12H16N2O2 (±3 kJ/mol)

| isomer | ΔH relative to the lowest isomer listed (kJ/mol) |
| --- | --- |
| CC(C)[C@H](NC(=O)c1ccccc1)C(N)=O | 0 |
| CC[C@H](NC(C)=O)NC(=O)c1ccccc1 | 13 |
| CC(=O)[C@H](NC(=O)c1ccccc1)N(C)C | 117 |
| CC(=O)Nc1cccc(C(=O)CN(C)C)c1 | 132 |
| C=CCCNC(=O)[C@H](N)Oc1ccccc1 | 173 |
| COc1ccc(NC(=O)NC2CCC2)cc1 | 185 |
| N[C@H](Cc1ccccc1)C(=O)NC[C@@H]1CO1 | 190 |
| N[C@H](C(=O)NCOc1ccccc1)C1CC1 | 202 |

C11H14F2 (±2 kJ/mol)

| isomer | ΔH relative to the lowest isomer listed (kJ/mol) |
| --- | --- |
| CC(C)(CC(F)F)c1ccccc1 | 0 |
| CC(C)(C)c1cccc(C(F)F)c1 | 0 |
| FC(F)CCCCc1ccccc1 | 2 |
| Cc1cccc(C(C)C)c1C(F)F | 9 |
| CC(C)[C@H](F)Cc1ccc(F)cc1 | 15 |

C3FN3S (±1.5 kJ/mol)

| isomer | ΔH relative to the lowest isomer listed (kJ/mol) |
| --- | --- |
| N#Cc1nsnc1F | 0 |
| N#Cc1nnc(F)s1 | 74 |

C4H7ClO3S (±1.7 kJ/mol)

| isomer | ΔH relative to the lowest isomer listed (kJ/mol) |
| --- | --- |
| CSCOC(=O)[C@H](O)Cl | 0 |
| CS[C@H](O)C(=O)OCCl | 4 |
| CS(=O)(=O)C[C@H](Cl)C=O | 57 |
| CS(=O)(=O)[C@H](Cl)CC=O | 59 |

C13H18 (±1 kJ/mol)

| isomer | ΔH relative to the lowest isomer listed (kJ/mol) |
| --- | --- |
| CCC/C=C/c1cccc(CC)c1 | 0 |
| CCC/C=C\c1cccc(CC)c1 | 8 |

C10H16N2S (±2 kJ/mol)

| isomer | ΔH relative to the lowest isomer listed (kJ/mol) |
| --- | --- |
| CC(C)(C)c1nc2c([nH]1)CSCC2 | 0 |
| c1nsc(CCC2CCCCC2)n1 | 15 |
| C[C@@H](C[C@H](C)N)c1ccnc(S)c1 | 37 |
| c1nc(CCCC2CCCC2)ns1 | 41 |
| c1nc(NCC2CCCCC2)cs1 | 44 |
| CN(C)CSCc1ccc(N)cc1 | 86 |
| CSc1cccc(NCN(C)C)c1 | 111 |
| CSCNc1cccc(N(C)C)c1 | 113 |
| CNCN(C)c1cccc(CS)c1 | 115 |
| CC(C)(C)N(N)c1ccccc1S | 141 |
| CN(C)CN(C)/C=C/c1cccs1 | 183 |
| C(=N/[C@]12C[C@H]1CS2)/[C@H]1CCCNC1 | 271 |

C6H4F2 (±1.5 kJ/mol)

| isomer | ΔH relative to the lowest isomer listed (kJ/mol) |
| --- | --- |
| Fc1cccc(F)c1 | 0 |
| Fc1ccc(F)cc1 | 3 |
| Fc1ccccc1F | 16 |
| C#CC=C=CC(F)F | 313 |
| C#C[C@H]1C=C1C(F)F | 404 |